## Enthalpies of isomers (computed, gas phase, 298.15 K, ±0.3 kcal/mol)

### C16H25ClN4O2

| isomer | enthalpy above the lowest of these (kcal/mol) |
| --- | --- |
| CN[C@]1(C)C[C@@H](CCC(=O)OC)C[C@@H]1NCc1cncc(Cl)n1 | 0.0 |
| CN[C@]1(C)C[C@H](CCC(=O)OC)C[C@H]1NCc1cncc(Cl)n1 | 0.6 |
| CN[C@]1(C)C[C@H](CCC(=O)OC)C[C@@H]1NCc1cncc(Cl)n1 | 0.9 |
| CN[C@]1(C)C[C@@H](CCC(=O)OC)C[C@H]1NCc1cncc(Cl)n1 | 1.6 |

### C11H10N2O

| isomer | enthalpy above the lowest of these (kcal/mol) |
| --- | --- |
| C(#C[C@H]1CO[C@@H]2N[C@H]12)c1ccccn1 | 0.0 |
| C(#C[C@H]1CO[C@H]2N[C@@H]12)c1ccccn1 | 0.1 |

### C11H13N5O7S

| isomer | enthalpy above the lowest of these (kcal/mol) |
| --- | --- |
| O=C(N[C@]12CCOC[C@@H]1OCNC2)OC(=O)c1nnc([N+](=O)[O-])s1 | 0.0 |
| O=C(N[C@]12CCOC[C@H]1OCNC2)OC(=O)c1nnc([N+](=O)[O-])s1 | 3.4 |